Conformers (calculated, gas phase, atoms numbered as in the SMILES, hydrogens last, ±0.4 kJ/mol)

C#Cc1ccc(OCC)c(C=O)n1:

| conformer | shape | ΔE (kJ/mol) |
| --- | --- | --- |
| 1 | C5-C6-O7-C8 0°; C6-O7-C8-C9 -180°; C6-C10-C11-O12 0° | 0.0 |
| 2 | C5-C6-O7-C8 107°; C6-O7-C8-C9 166°; C6-C10-C11-O12 7° | 5.6 |
| 3 | C5-C6-O7-C8 0°; C6-O7-C8-C9 -180°; C6-C10-C11-O12 180° | 9.0 |
| 4 | C5-C6-O7-C8 -113°; C6-O7-C8-C9 89°; C6-C10-C11-O12 -4° | 9.1 |

C#Cc1cccc2ncc(C(C)C)c(CO)c12:

| conformer | shape | ΔE (kJ/mol) |
| --- | --- | --- |
| 1 | C9-C10-C11-C12 -49°; C10-C14-C15-O16 -88°; C14-C15-O16-H32 -77° | 0.0 |
| 2 | C9-C10-C11-C12 59°; C10-C14-C15-O16 -56°; C14-C15-O16-H32 -163° | 17.4 |

Cc1c(C(F)F)n[nH]c1S:

| conformer | shape | ΔE (kJ/mol) |
| --- | --- | --- |
| 1 | C2-C3-C4-F5 59°; N8-C9-S10-H16 -92° | 0.0 |
| 2 | C2-C3-C4-F5 59°; N8-C9-S10-H16 -180° | 9.6 |

CN(C)C[C@H](N=O)Oc1ccccc1:

| conformer | shape | ΔE (kJ/mol) |
| --- | --- | --- |
| 1 | C1-N2-C4-C5 -68°; N2-C4-C5-N6 -149°; C4-C5-N6-O7 -120°; C4-C5-O8-C9 -159°; C5-O8-C9-C10 168° | 0.0 |
| 2 | C1-N2-C4-C5 66°; N2-C4-C5-N6 -160°; C4-C5-N6-O7 -115°; C4-C5-O8-C9 -161°; C5-O8-C9-C10 -12° | 1.6 |
| 3 | C1-N2-C4-C5 -166°; N2-C4-C5-N6 48°; C4-C5-N6-O7 -118°; C4-C5-O8-C9 -163°; C5-O8-C9-C10 172° | 3.1 |
| 4 | C1-N2-C4-C5 -64°; N2-C4-C5-N6 -164°; C4-C5-N6-O7 74°; C4-C5-O8-C9 -162°; C5-O8-C9-C10 -12° | 3.7 |
| 5 | C1-N2-C4-C5 -70°; N2-C4-C5-N6 -158°; C4-C5-N6-O7 70°; C4-C5-O8-C9 -167°; C5-O8-C9-C10 -2° | 5.3 |